# Conformers of N[C@H]1CCCC[C@@H]1C(=O)CON[C@H](Cc1cnccn1)OCCO (computed, gas phase, atoms numbered as in the SMILES, hydrogens last, ±0.004 eV)

conformer	shape	relative energy (eV)
1	H25-N1-C2-C3 -46°; C6-C7-C8-O9 -56°; C7-C8-C10-O11 179°; C8-C10-O11-N12 145°; C10-O11-N12-C13 -142°; N1 on C2 equatorial; C8 on C7 equatorial	0.000
2	H25-N1-C2-C3 50°; C6-C7-C8-O9 -120°; C7-C8-C10-O11 164°; C8-C10-O11-N12 -63°; C10-O11-N12-C13 -147°; N1 on C2 equatorial; C8 on C7 equatorial; hydrogen bond N1-H···O9 2.26 Å; hydrogen bond N12-H···N20 2.14 Å	0.029
3	H25-N1-C2-C3 -64°; C6-C7-C8-O9 -99°; C7-C8-C10-O11 -171°; C8-C10-O11-N12 72°; C10-O11-N12-C13 -128°	0.185
4	H25-N1-C2-C3 -61°; C6-C7-C8-O9 94°; C7-C8-C10-O11 172°; C8-C10-O11-N12 174°; C10-O11-N12-C13 -115°; N1 on C2 equatorial; C8 on C7 equatorial	0.216
5	H25-N1-C2-C3 65°; C6-C7-C8-O9 -78°; C7-C8-C10-O11 -65°; C8-C10-O11-N12 -173°; C10-O11-N12-C13 101°; hydrogen bond N12-H···N20 2.21 Å; hydrogen bond O24-H···O9 1.99 Å	0.239